Computed enthalpies of isomers (isolated molecules, 298.15 K)

**C12H20N4O2 (±0.012 eV)**

| isomer | enthalpy above the lowest of these (eV) |
| --- | --- |
| OCn1nncc1NC[C@@H]1COC[C@@H]2CCC[C@@H]12 | 0.000 |
| OCn1nncc1NC[C@@H]1COC[C@H]2CCC[C@H]21 | 0.003 |
| OCn1nncc1NC[C@@H]1COC[C@@H]2CCC[C@H]12 | 0.028 |
| OCn1nncc1NC[C@@H]1COC[C@H]2CCC[C@@H]21 | 0.084 |

**C19H19N3 (±0.014 eV)**

| isomer | enthalpy above the lowest of these (eV) |
| --- | --- |
| CC(C)(C)c1ccccc1/N=C/c1ccc2cnncc2c1 | 0.000 |
| CC(C)(C)c1ccccc1/N=C\c1ccc2cnncc2c1 | 0.212 |

**C12H20N6O3S2 (±0.04 eV)**

| isomer | enthalpy above the lowest of these (eV) |
| --- | --- |
| CN(C)[C@@H]1CCC[C@@H](NC(=O)c2nnns2)[C@H]1/C=C\S(N)(=O)=O | 0.000 |
| CCc1cc(N([C@@H](C)NC)S(=O)(=O)c2nnsn2)c(CCO)[nH]1 | 0.291 |
| CS(=O)(=O)[C@@H]1CCN[C@H]1/C(NN)=C(\CC(=O)c1ccsn1)NN | 1.311 |
| C#CCN(C)[C@@H](OCC)[C@H](CS)c1nnnc(S(N)(=O)=O)c1N | 2.591 |

**C9H8N4O2 (±0.03 eV)**

| isomer | enthalpy above the lowest of these (eV) |
| --- | --- |
| O=C(Nc1ccccc1)Nc1nnco1 | 0.000 |
| NC(=O)c1ccc2c(NO)ccnc2n1 | 0.661 |

**C8H10N6O3S3 (±0.013 eV)**

| isomer | enthalpy above the lowest of these (eV) |
| --- | --- |
| CS(=O)(=O)c1nnnn1C#C[C@@H]1SC[C@H](NC(N)=O)S1 | 0.000 |
| CS(=O)(=O)c1nnnn1C#C[C@@H]1SC[C@@H](NC(N)=O)S1 | 0.218 |

**C6H10ClNO (±0.008 eV)**

| isomer | enthalpy above the lowest of these (eV) |
| --- | --- |
| C=C[C@@H](CCl)N/C=C\O | 0.000 |
| C=C[C@@H](CCl)N/C=C/O | 0.183 |

**C10H10O4 (±0.03 eV)**

| isomer | enthalpy above the lowest of these (eV) |
| --- | --- |
| O=C(O)CCC(=O)Oc1ccccc1 | 0.000 |
| CC(=O)c1cccc(C(=O)OCO)c1 | 0.398 |
| CC(=O)OCC(=O)c1cccc(O)c1 | 0.615 |
| CC(=O)c1cccc(OCC(=O)O)c1 | 0.707 |
| O=C[C@@H](O)C(=O)OCc1ccccc1 | 1.200 |
| O=C(/C=C/Oc1ccccc1)OCO | 1.436 |
| COC(=O)c1cccc(OCC=O)c1 | 1.444 |
| CC(=O)OCC(=O)/C=C/c1ccco1 | 1.723 |
| CC(=O)O[C@@H]1O[C@H]1Oc1ccccc1 | 1.977 |
| COC(=O)/C=C/C(=O)Cc1ccco1 | 2.036 |
| C=CO[C@@H](/C=C/C(=O)O)c1ccco1 | 2.571 |
| O=C(Cc1ccco1)C(=O)C[C@@H]1CO1 | 3.192 |

**C8H14O (±0.018 eV)**

| isomer | enthalpy above the lowest of these (eV) |
| --- | --- |
| CC(C)/C=C/C[C@@H]1CO1 | 0.000 |
| CO/C=C/CC1CCC1 | 0.130 |